Conformers (computed, gas phase, atoms numbered as in the SMILES, hydrogens last, from a machine-learned potential, ±0.4 kJ/mol):

**CC(=O)C/C=C\[C@@H](O)[SiH3]**

conformer: shape, ΔE (kJ/mol)
1: C1-C2-C4-C5 108°; C2-C4-C5-C6 86°; C5-C6-C7-O8 -13°; C6-C7-O8-H18 -50°; hydrogen bond O8-H···O3 1.86 Å, 0.00
2: C1-C2-C4-C5 -90°; C2-C4-C5-C6 -78°; C5-C6-C7-O8 -11°; C6-C7-O8-H18 67°; hydrogen bond O8-H···O3 1.87 Å, 3.23
3: C1-C2-C4-C5 -155°; C2-C4-C5-C6 -72°; C5-C6-C7-O8 106°; C6-C7-O8-H18 -60°; hydrogen bond O8-H···O3 2.06 Å, 4.64
4: C1-C2-C4-C5 -159°; C2-C4-C5-C6 -70°; C5-C6-C7-O8 107°; C6-C7-O8-H18 -59°; hydrogen bond O8-H···O3 2.08 Å, 4.66
5: C1-C2-C4-C5 70°; C2-C4-C5-C6 74°; C5-C6-C7-O8 136°; C6-C7-O8-H18 -60°, 10.27

**C=C[C@@H](CCO)C[C@H](C=C)C1CC1**

1: C1-C2-C3-C4 -18°; C2-C3-C4-C5 -77°; C3-C4-C5-O6 72°; C4-C5-O6-H22 -49°; C2-C3-C7-C8 167°, 0.00
2: C1-C2-C3-C4 108°; C2-C3-C4-C5 -171°; C3-C4-C5-O6 -76°; C4-C5-O6-H22 -62°; C2-C3-C7-C8 64°, 0.97
3: C1-C2-C3-C4 119°; C2-C3-C4-C5 -51°; C3-C4-C5-O6 85°; C4-C5-O6-H22 -165°; C2-C3-C7-C8 68°, 1.26
4: C1-C2-C3-C4 108°; C2-C3-C4-C5 -178°; C3-C4-C5-O6 54°; C4-C5-O6-H22 175°; C2-C3-C7-C8 64°, 3.05
5: C1-C2-C3-C4 125°; C2-C3-C4-C5 -54°; C3-C4-C5-O6 -56°; C4-C5-O6-H22 77°; C2-C3-C7-C8 -75°, 4.23

**CCO[C@@H]1CCCC[C@@H](C#C[C@@H]2CCNC2)O1**

1: C1-C2-O3-C4 -180°; C2-O3-C4-C5 -174°, 0.00
2: C1-C2-O3-C4 78°; C2-O3-C4-C5 -176°, 1.51
3: C1-C2-O3-C4 79°; C2-O3-C4-C5 -174°, 2.62
4: C1-C2-O3-C4 -179°; C2-O3-C4-C5 -171°, 3.67
5: C1-C2-O3-C4 -99°; C2-O3-C4-C5 -174°, 4.85